## Reaction enthalpies from bond strengths, calculated (gas phase, 298.15 K, bond dissociation enthalpies in kJ/mol, from a machine-learned potential, ±2 kJ/mol)

CS(=O)(=O)C(N)C(=O)OCCl + bromine, BrBr -> hydrogen bromide, Br + CS(=O)(=O)C(N)C(=O)OC(Cl)Br: ΔH -27 kJ/mol
  broken: H-C in CS(=O)(=O)C(N)C(=O)OCCl 413, Br-Br in bromine, BrBr 192
  formed: H-Br in hydrogen bromide, Br 365, C-Br in CS(=O)(=O)C(N)C(=O)OC(Cl)Br 267